Geometry and vibrations, computed (isolated molecules, Å, at the energy minimum):

**CCCC(=O)OC(=O)CC1CC1, C9H14O3**

Harmonic vibrations (cm^-1): 25, 43, 58, 72, 96, 128, 155, 177, 226, 278, 302, 326, 355, 416, 466, 550, 560, 674, 695, 778, 800, 805, 832, 848, 883, 896, 920, 949, 959, 1026, 1056, 1073, 1085, 1106, 1125, 1132, 1142, 1175, 1206, 1210, 1233, 1257, 1283, 1308, 1324, 1382, 1410, 1423, 1428, 1463, 1467, 1479, 1493, 1509, 1518, 1521, 1805, 1853, 3041, 3044, 3056, 3066, 3090, 3101, 3118, 3120, 3128, 3145, 3150, 3163, 3232, 3245
Zero-point energy: 577.0 kJ/mol
Entropy at 298.15 K (vibrations below 60 cm^-1 counted as 60): 479.5 J/(mol K)
Rotational constants (GHz): 1.368, 0.605, 0.470

26
C9H14O3
C 3.342 -0.678 1.665
C 1.947 -1.283 1.725
C 1.265 -1.306 0.366
C 0.899 0.064 -0.129
O 0.822 1.063 0.534
O 0.656 0.043 -1.468
C 0.064 1.170 -2.060
O 0.595 1.649 -3.011
C -1.272 1.580 -1.498
C -2.187 0.419 -1.202
C -3.412 0.666 -0.372
C -2.281 -0.152 0.186
H 3.978 -1.239 0.980
H 3.815 -0.690 2.646
H 3.304 0.356 1.325
H 2.003 -2.306 2.098
H 1.327 -0.720 2.424
H 0.329 -1.868 0.401
H 1.886 -1.787 -0.390
H -1.711 2.250 -2.237
H -1.089 2.152 -0.588
H -2.304 -0.288 -2.013
H -3.549 1.661 0.025
H -4.322 0.156 -0.649
H -2.430 -1.216 0.286
H -1.675 0.303 0.956

**O=C(Cc1ccc([N+](=O)[O-])cc1)NC[N+](=O)[O-], C9H9N3O5**

Harmonic vibrations (cm^-1): 16, 25, 34, 52, 57, 70, 78, 137, 217, 263, 300, 326, 333, 338, 417, 428, 486, 508, 529, 540, 565, 606, 640, 669, 675, 714, 730, 769, 825, 856, 865, 879, 884, 895, 948, 988, 1001, 1036, 1095, 1122, 1134, 1175, 1200, 1212, 1230, 1262, 1305, 1322, 1340, 1348, 1359, 1386, 1409, 1447, 1466, 1467, 1536, 1547, 1588, 1632, 1651, 1655, 1777, 3064, 3119, 3126, 3188, 3190, 3199, 3235, 3236, 3624
Zero-point energy: 498.5 kJ/mol
Entropy at 298.15 K (vibrations below 60 cm^-1 counted as 60): 530.2 J/(mol K)
Rotational constants (GHz): 0.882, 0.233, 0.201

26
C9H9N3O5
O 0.126 3.418 0.683
C 0.317 2.304 0.248
C 1.322 1.352 0.875
C 1.061 -0.110 0.640
C -0.093 -0.704 1.162
C -0.359 -2.048 0.946
C 0.547 -2.789 0.200
N 0.274 -4.214 -0.032
O 1.093 -4.848 -0.680
O -0.756 -4.674 0.436
C 1.697 -2.235 -0.333
C 1.945 -0.885 -0.110
N -0.324 1.847 -0.882
C -1.420 2.579 -1.376
N -2.688 2.356 -0.552
O -2.657 1.544 0.354
O -3.649 3.018 -0.894
H 2.303 1.630 0.487
H 1.322 1.583 1.939
H -0.794 -0.106 1.728
H -1.244 -2.522 1.339
H 2.373 -2.851 -0.905
H 2.838 -0.433 -0.518
H -0.303 0.856 -1.054
H -1.240 3.646 -1.315
H -1.691 2.285 -2.384